Conformers, computed (gas phase, atoms numbered as in the SMILES, hydrogens last, machine-learned potential, ±0.4 kJ/mol)

C=CCC[P@H]C(F)(F)F

conformer: shape | relative energy (kJ/mol)
1: C1-C2-C3-C4 118°; C2-C3-C4-P5 -64°; C3-C4-P5-C6 177°; C4-P5-C6-F7 -50° | 0.00
2: C1-C2-C3-C4 -117°; C2-C3-C4-P5 -174°; C3-C4-P5-C6 -82°; C4-P5-C6-F7 -166° | 1.51
3: C1-C2-C3-C4 118°; C2-C3-C4-P5 -175°; C3-C4-P5-C6 -82°; C4-P5-C6-F7 75° | 1.72
4: C1-C2-C3-C4 118°; C2-C3-C4-P5 176°; C3-C4-P5-C6 169°; C4-P5-C6-F7 -51° | 2.04
5: C1-C2-C3-C4 -118°; C2-C3-C4-P5 63°; C3-C4-P5-C6 59°; C4-P5-C6-F7 176° | 2.43

17
C=CCC[P@H]C(F)(F)F conformer 1, 0.00 kJ/mol
C -1.4327 -0.1805 2.4257
C -0.1880 -0.1271 1.9541
C 0.3939 -1.1182 0.9947
C 0.7937 -0.4691 -0.3349
P -0.6855 0.2064 -1.2121
C 0.2318 0.9501 -2.6628
F 1.2815 1.7184 -2.3300
F -0.5874 1.7125 -3.3990
F 0.7061 -0.0176 -3.4646
H -2.1041 -0.9808 2.1428
H -1.8097 0.5679 3.1073
H 0.4588 0.6917 2.2537
H -0.3266 -1.9185 0.8173
H 1.2844 -1.5740 1.4326
H 1.5388 0.3095 -0.1767
H 1.2309 -1.2185 -0.9965
H -0.7861 1.4477 -0.5518

17
C=CCC[P@H]C(F)(F)F conformer 2, 1.51 kJ/mol
C 2.2972 0.2546 -1.8612
C 1.4876 -0.6955 -1.3971
C 0.0936 -0.4493 -0.9105
C -0.0457 -0.7913 0.5761
P -1.7927 -0.6774 1.1581
C -1.8847 1.1700 1.4506
F -2.9747 1.4681 2.1698
F -1.9801 1.8345 0.2871
F -0.8335 1.6905 2.1014
H 1.9711 1.2847 -1.9223
H 3.3004 0.0292 -2.1919
H 1.8442 -1.7194 -1.3434
H -0.6118 -1.0592 -1.4812
H -0.1727 0.5940 -1.0824
H 0.2476 -1.8307 0.7427
H 0.6115 -0.1668 1.1793
H -1.5571 -0.9361 2.5249

17
C=CCC[P@H]C(F)(F)F conformer 3, 1.72 kJ/mol
C -1.6092 -2.4644 -1.2681
C -1.1718 -1.6952 -0.2728
C -0.0002 -0.7697 -0.3785
C -0.4151 0.6878 -0.1561
P 0.9842 1.8603 -0.4245
C 1.8132 1.7195 1.2489
F 2.4901 0.5640 1.3518
F 0.9774 1.7661 2.2976
F 2.6958 2.7138 1.4098
H -1.1147 -2.4673 -2.2309
H -2.4643 -3.1128 -1.1461
H -1.6893 -1.7148 0.6807
H 0.4620 -0.8763 -1.3616
H 0.7539 -1.0459 0.3614
H -1.1741 0.9651 -0.8908
H -0.8520 0.8248 0.8325
H 0.3142 3.0450 -0.0533

17
C=CCC[P@H]C(F)(F)F conformer 4, 2.04 kJ/mol
C 2.5273 1.6737 -1.0447
C 1.5348 1.6323 -0.1580
C 0.1480 1.1584 -0.4627
C -0.2160 -0.0696 0.3774
P -1.9663 -0.5644 0.0751
C -1.9193 -2.2154 0.9533
F -0.9079 -3.0182 0.5911
F -3.0519 -2.8967 0.7367
F -1.8084 -2.0316 2.2787
H 3.5147 2.0136 -0.7687
H 2.3736 1.3707 -2.0722
H 1.7217 1.9407 0.8655
H -0.5684 1.9586 -0.2578
H 0.0703 0.9211 -1.5257
H -0.1344 0.1716 1.4391
H 0.4687 -0.8893 0.1676
H -1.7867 -1.1555 -1.1946

CNc1nc(C)c(S(=O)(=O)c2cccc(SC)c2)[nH]1

1: C1-N2-C3-N4 -161°; C5-C7-S8-O9 37°; C7-S8-C11-C12 -87°; C14-C15-S16-C17 179° | 0.00
2: C1-N2-C3-N4 -158°; C5-C7-S8-O9 -167°; C7-S8-C11-C12 -89°; C14-C15-S16-C17 -2° | 2.62
3: C1-N2-C3-N4 11°; C5-C7-S8-O9 33°; C7-S8-C11-C12 -94°; C14-C15-S16-C17 2° | 3.19
4: C1-N2-C3-N4 13°; C5-C7-S8-O9 -167°; C7-S8-C11-C12 -89°; C14-C15-S16-C17 -2° | 3.82
5: C1-N2-C3-N4 -162°; C5-C7-S8-O9 35°; C7-S8-C11-C12 -89°; C14-C15-S16-C17 -60° | 7.76

O=C(Nc1nn[nH]c1Cl)Nc1nccc2ccc3nncnc3c12

1: O1-C2-N3-C4 -8°; C2-N3-C4-N5 -132°; O1-C2-N10-C11 174°; C2-N10-C11-N12 3°; hydrogen bond N3-H···N12 1.88 Å; hydrogen bond N10-H···N22 1.87 Å | 0.00
2: O1-C2-N3-C4 -1°; C2-N3-C4-N5 9°; O1-C2-N10-C11 178°; C2-N10-C11-N12 0°; hydrogen bond N3-H···N12 1.83 Å; hydrogen bond N10-H···N22 1.88 Å | 19.13
3: O1-C2-N3-C4 -180°; C2-N3-C4-N5 15°; O1-C2-N10-C11 4°; C2-N10-C11-N12 130°; hydrogen bond N10-H···N5 2.00 Å | 37.38

O=C1NC(=O)[C@H](C2CC2)[C@H]1CF

1: C4-C6-C7-C8 154°; C6-C10-C11-F12 53° | 0.00
2: C4-C6-C7-C8 40°; C6-C10-C11-F12 55° | 1.64
3: C4-C6-C7-C8 -153°; C6-C10-C11-F12 54° | 2.23
4: C4-C6-C7-C8 152°; C6-C10-C11-F12 -166° | 14.01
5: C4-C6-C7-C8 -79°; C6-C10-C11-F12 -164° | 14.74

O=C1NC(=O)[C@H](C2CC2)[C@@H]1CF

1: C4-C6-C7-C8 155°; C6-C10-C11-F12 -59° | 0.00
2: C4-C6-C7-C8 -33°; C6-C10-C11-F12 67° | 1.67
3: C4-C6-C7-C8 85°; C6-C10-C11-F12 69° | 2.47
4: C4-C6-C7-C8 42°; C6-C10-C11-F12 -61° | 5.85
5: C4-C6-C7-C8 150°; C6-C10-C11-F12 73° | 8.09

C#Cc1cnc2c(c1)[C@H](COc1ccccc1)CCCO2

1: C7-C9-C10-O11 178°; C9-C10-O11-C12 180°; C10-O11-C12-C13 -1° | 0.00
2: C7-C9-C10-O11 66°; C9-C10-O11-C12 -179°; C10-O11-C12-C13 180° | 3.15
3: C7-C9-C10-O11 -177°; C9-C10-O11-C12 -74°; C10-O11-C12-C13 171° | 3.18
4: C7-C9-C10-O11 -72°; C9-C10-O11-C12 180°; C10-O11-C12-C13 1° | 3.69
5: C7-C9-C10-O11 62°; C9-C10-O11-C12 71°; C10-O11-C12-C13 -167° | 5.58